Computed geometry and vibrations (gas phase, Å, at the energy minimum)

COC(=O)[C@@H]1CNc2cocc21, C8H9NO3:

Vibrational wavenumbers, cm⁻¹: 33, 72, 107, 149, 174, 190, 275, 320, 332, 388, 504, 549, 576, 583, 658, 680, 715, 754, 790, 821, 826, 919, 944, 1006, 1025, 1035, 1050, 1098, 1135, 1161, 1186, 1215, 1221, 1235, 1249, 1285, 1311, 1320, 1384, 1412, 1455, 1480, 1497, 1508, 1524, 1616, 1691, 1798, 3040, 3048, 3067, 3123, 3150, 3182, 3292, 3299, 3585
Zero-point energy: 437 kJ/mol
Entropy at 298.15 K (vibrations below 60 cm^-1 counted as 60): 423.8 J/(mol K)
Rotational constants (GHz): 1.726, 0.708, 0.530

21
COC(=O)[C@@H]1CNc2cocc21
C 0.6808 -0.4650 0.6166
H -1.0442 3.3858 -0.7892
C -0.6142 0.8304 -1.1236
H 0.5736 3.8001 -1.4236
C 1.4328 0.2535 1.4786
H 1.8846 1.2269 1.4477
N -0.3490 -2.5374 0.4082
C 0.3850 -1.6989 1.2571
C 0.9674 -1.6670 2.4789
H -0.6635 3.0821 -2.4923
C -0.2572 3.1074 -1.4847
C 0.0468 -0.4694 -0.7422
O -1.7792 0.9763 -1.3888
O 1.6180 -0.4589 2.6232
H -1.0224 -3.1304 0.8671
C -0.9532 -1.6386 -0.6025
O 0.2834 1.8271 -1.1356
H 1.0279 -2.3349 3.3159
H -1.1061 -2.1666 -1.5399
H 0.7993 -0.6892 -1.5039
H -1.9105 -1.2333 -0.2671

COC(=O)[C@@H]1CNc2nn(CNc3cnsn3)nc21, C9H11N7O2S:

Vibrational wavenumbers, cm⁻¹: 14, 17, 27, 49, 58, 77, 111, 147, 160, 169, 219, 256, 293, 305, 330, 343, 371, 413, 500, 518, 525, 549, 557, 606, 639, 663, 675, 706, 714, 731, 753, 812, 823, 840, 853, 859, 862, 914, 958, 966, 982, 1020, 1029, 1063, 1084, 1150, 1186, 1197, 1207, 1217, 1237, 1239, 1257, 1264, 1330, 1336, 1351, 1363, 1384, 1398, 1407, 1446, 1479, 1485, 1492, 1493, 1497, 1507, 1509, 1566, 1590, 1627, 1800, 3044, 3067, 3091, 3106, 3138, 3150, 3167, 3185, 3237, 3600, 3605
Zero-point energy: 592 kJ/mol
Entropy at 298.15 K (vibrations below 60 cm^-1 counted as 60): 556.7 J/(mol K)
Rotational constants (GHz): 0.630, 0.184, 0.174

30
COC(=O)[C@@H]1CNc2nn(CNc3cnsn3)nc21
H -4.1085 1.4696 1.5009
C 0.8535 -2.3510 -2.4814
C 0.7336 0.7113 2.7578
H 0.3444 1.1920 3.6504
H -0.4414 -1.0622 2.1747
C -0.4076 0.0069 1.9697
N -0.3065 0.0184 -0.6830
O -2.7222 -0.0703 1.6119
N 0.4965 0.8281 -1.3854
H 2.7519 0.3337 -3.0159
H -4.3307 0.3510 2.8569
C 0.7172 0.6267 -2.8029
O -1.9893 1.4953 3.0462
C 0.0052 0.3203 0.5658
S 2.8457 -3.6297 -2.2469
H -4.6886 -0.1915 1.1924
N 1.8767 -0.1529 -3.1289
C -4.0508 0.4294 1.8099
H 0.8303 1.6049 -3.2592
H -0.1827 0.1499 -3.1806
H -0.1900 -2.0805 -2.4768
H 2.2836 1.9570 2.0182
H 1.4826 -0.0329 3.0342
N 3.1312 -2.0697 -2.6304
C 1.0033 1.2900 0.5703
C 1.9573 -1.4779 -2.7403
C -1.7754 0.5832 2.2918
N 1.2195 -3.5841 -2.1969
N 1.3191 1.7270 1.8428
N 1.3421 1.6083 -0.6652

COC(=O)[C@@H]1CO[C@@H](C(F)(F)F)[C@H]1OC(C)C, C10H15F3O4:

Vibrational wavenumbers, cm⁻¹: 21, 37, 40, 64, 67, 79, 126, 132, 155, 164, 187, 212, 232, 238, 244, 274, 296, 320, 352, 389, 432, 446, 493, 520, 544, 611, 635, 645, 740, 770, 789, 847, 855, 904, 935, 948, 960, 969, 972, 1035, 1065, 1090, 1143, 1150, 1157, 1164, 1180, 1186, 1187, 1208, 1212, 1220, 1242, 1247, 1286, 1301, 1306, 1340, 1371, 1372, 1389, 1404, 1414, 1424, 1430, 1450, 1481, 1489, 1493, 1497, 1504, 1508, 1517, 1532, 1793, 3003, 3041, 3048, 3058, 3066, 3068, 3098, 3111, 3119, 3124, 3126, 3127, 3144, 3151, 3183
Zero-point energy: 669 kJ/mol
Entropy at 298.15 K (vibrations below 60 cm^-1 counted as 60): 569.9 J/(mol K)
Rotational constants (GHz): 0.595, 0.364, 0.260

32
COC(=O)[C@@H]1CO[C@@H](C(F)(F)F)[C@H]1OC(C)C
H 2.3647 2.3240 -0.2853
H 1.7112 2.4356 1.3609
O 2.7614 -0.4092 1.7196
C -1.9299 -1.0259 -0.7888
H -0.8797 0.5657 0.8454
O -0.5580 -0.6109 -0.8219
C 3.1284 -1.0180 2.9647
H -1.5200 2.2624 -0.6970
F -0.1934 3.1050 -2.7759
C 1.4622 -0.1000 1.6118
C -0.5014 1.8868 -0.7881
H -2.5658 -0.1368 -0.8678
H -1.6329 -2.6751 0.5477
H -1.9302 -1.3450 -2.9159
C -0.2896 0.5393 -0.0736
O 0.3486 2.7781 -0.1140
F -1.1127 1.1689 -2.9518
C 1.1855 0.5809 0.2974
H 4.1901 -1.2200 2.8867
C 1.5144 2.0829 0.3502
H 1.7615 0.0889 -0.4826
C -0.1917 1.8666 -2.2798
C -2.2292 -1.7643 0.5027
H 2.5698 -1.9381 3.1110
C -2.1369 -1.9001 -2.0044
H -1.4644 -2.7560 -1.9568
F 1.0068 1.3354 -2.5474
H -3.1620 -2.2667 -2.0357
O 0.6501 -0.3143 2.4756
H 2.9236 -0.3407 3.7894
H -3.2836 -2.0361 0.5435
H -1.9968 -1.1633 1.3803

COC(=O)[C@@H]1CO[C@H](C(F)(F)F)[C@@H]1OC(C)C, C10H15F3O4:

Vibrational wavenumbers, cm⁻¹: 30, 44, 61, 73, 78, 96, 118, 147, 155, 156, 189, 216, 222, 232, 252, 276, 299, 328, 367, 406, 417, 445, 479, 508, 538, 568, 591, 707, 739, 777, 806, 834, 877, 917, 934, 940, 953, 957, 976, 1011, 1039, 1062, 1120, 1144, 1154, 1164, 1172, 1185, 1189, 1204, 1211, 1217, 1222, 1247, 1271, 1305, 1332, 1339, 1360, 1372, 1380, 1411, 1418, 1420, 1428, 1445, 1480, 1488, 1491, 1495, 1502, 1509, 1516, 1531, 1805, 3007, 3039, 3047, 3054, 3065, 3066, 3080, 3087, 3118, 3124, 3127, 3140, 3146, 3148, 3180
Zero-point energy: 669 kJ/mol
Entropy at 298.15 K (vibrations below 60 cm^-1 counted as 60): 565.1 J/(mol K)
Rotational constants (GHz): 0.725, 0.349, 0.276

32
COC(=O)[C@@H]1CO[C@H](C(F)(F)F)[C@@H]1OC(C)C
C -1.3706 0.7400 -0.9010
O -0.5517 -0.2710 -0.2954
C -2.1543 0.0412 -1.9883
H 0.6215 -2.5998 0.3910
C -2.2956 -0.7292 2.0588
F -2.7922 -1.3270 3.1435
H -2.0579 1.1354 -0.1495
H -2.7914 0.7538 -2.5102
C 0.8724 -2.1185 1.3347
F -2.7765 0.5277 2.0449
H -1.1503 2.6398 -1.8800
H -2.7740 -0.7464 -1.5676
C 1.3071 -0.6809 1.0997
H -0.5502 -0.1771 3.0634
H 0.1081 2.3184 -0.6847
O 2.6130 -1.3774 -0.7977
C 3.2137 1.0817 -1.4838
H 1.8372 -0.2909 1.9710
H 3.2681 2.1618 -1.5542
O 2.4182 0.8104 -0.3239
C -0.5140 1.8643 -1.4543
H 4.2055 0.6524 -1.3692
H 0.0163 1.1013 1.1534
O -0.2953 -2.0155 2.1611
H 2.7429 0.6598 -2.3678
C -0.0468 0.0268 0.9810
H 0.1381 1.4791 -2.2382
C 2.1744 -0.4920 -0.1127
H 1.6118 -2.7131 1.8637
C -0.7818 -0.6918 2.1232
H -1.4666 -0.4022 -2.7080
F -2.7792 -1.3613 0.9972

COC(=O)[C@@H]1CO[C@@H](/C=C(/Cl)S(C)(=O)=O)N[C@@]1(Cl)C(N)=O, C10H14Cl2N2O6S:

Vibrational wavenumbers, cm⁻¹: 23, 35, 40, 50, 58, 62, 88, 113, 138, 148, 157, 167, 184, 188, 195, 206, 216, 229, 279, 302, 306, 330, 345, 362, 368, 373, 384, 403, 424, 476, 485, 504, 541, 546, 565, 593, 610, 653, 668, 682, 766, 769, 789, 818, 852, 890, 924, 945, 980, 985, 1011, 1021, 1048, 1073, 1089, 1113, 1148, 1155, 1169, 1185, 1186, 1220, 1246, 1252, 1287, 1308, 1333, 1348, 1354, 1368, 1378, 1387, 1401, 1422, 1456, 1463, 1480, 1497, 1503, 1507, 1510, 1617, 1673, 1782, 1789, 3006, 3040, 3061, 3067, 3073, 3151, 3157, 3168, 3179, 3180, 3184, 3533, 3595, 3730
Zero-point energy: 677 kJ/mol
Entropy at 298.15 K (vibrations below 60 cm^-1 counted as 60): 655.1 J/(mol K)
Rotational constants (GHz): 0.517, 0.133, 0.126

35
COC(=O)[C@@H]1CO[C@@H](/C=C(/Cl)S(C)(=O)=O)N[C@@]1(Cl)C(N)=O
H 1.0216 -0.0182 1.3354
O -3.7054 1.0307 1.3042
C -4.4779 2.2129 -0.9047
O -1.9590 -0.7940 -2.5528
H -0.7905 0.9084 -3.9571
H -2.3881 -1.1859 -0.1991
H -4.1991 3.0611 -0.2851
N 0.2546 -0.7313 -0.4975
S 3.8869 -0.5351 0.1320
O 4.7656 -0.9355 -0.9185
Cl -0.3864 1.9080 -0.1980
H -0.1247 1.7594 -2.5999
O -0.4168 -1.4528 1.6210
C -1.4925 -0.5284 1.6470
C 1.7011 -2.0390 0.9380
H 1.2934 -3.0014 1.2225
C -1.2169 0.0818 -2.1689
C -1.9960 -0.2632 0.2349
N -0.5635 0.9411 -2.9797
H -5.3929 1.7715 -0.5199
O 2.9040 0.4842 -0.0999
C -0.8400 0.1491 -0.6718
C -3.1249 0.7418 0.2886
C 4.8508 -0.0806 1.5341
H -2.2750 -0.9727 2.2519
H -4.6000 2.5126 -1.9387
C 0.6647 -0.9509 0.8828
H 5.4905 -0.9160 1.8041
H 1.0489 -0.4432 -1.0561
H -1.1773 0.4072 2.1169
O -3.4239 1.2424 -0.9107
H 4.1843 0.1965 2.3457
H 5.4494 0.7702 1.2156
Cl 4.0239 -3.3572 0.8850
C 3.0112 -1.9735 0.6986

COC(=O)[C@@H]1CO[C@H](/C=C(/Cl)S(C)(=O)=O)N[C@@]1(Cl)C(N)=O, C10H14Cl2N2O6S:

Vibrational wavenumbers, cm⁻¹: 29, 41, 49, 62, 78, 106, 108, 121, 149, 158, 164, 174, 185, 192, 198, 208, 222, 253, 272, 276, 305, 330, 335, 356, 376, 401, 415, 446, 464, 501, 517, 541, 554, 579, 594, 636, 651, 686, 697, 729, 739, 782, 788, 790, 865, 876, 903, 934, 983, 990, 993, 1007, 1023, 1046, 1091, 1106, 1140, 1155, 1169, 1181, 1185, 1222, 1279, 1290, 1293, 1314, 1332, 1348, 1362, 1368, 1382, 1389, 1405, 1420, 1455, 1464, 1475, 1482, 1498, 1504, 1505, 1659, 1660, 1759, 1769, 3044, 3051, 3054, 3058, 3071, 3152, 3157, 3158, 3172, 3183, 3190, 3465, 3569, 3678
Zero-point energy: 679 kJ/mol
Entropy at 298.15 K (vibrations below 60 cm^-1 counted as 60): 638.4 J/(mol K)
Rotational constants (GHz): 0.448, 0.167, 0.149

35
COC(=O)[C@@H]1CO[C@H](/C=C(/Cl)S(C)(=O)=O)N[C@@]1(Cl)C(N)=O
Cl -1.1136 3.2349 -2.9874
S -2.5678 0.6971 -2.9328
O -2.4830 -0.9416 1.1095
H -4.5486 0.7696 -1.7567
H 3.1138 1.7139 2.8751
N -1.0615 -1.2041 2.8593
O 1.6611 -0.4384 -1.2665
C 1.9152 -1.4904 -0.3562
H -3.6477 2.3064 -1.6101
O 3.0481 0.1502 1.5187
C -1.0368 1.5490 -2.6318
C 1.1977 -1.2397 0.9760
H -3.1439 0.8636 -0.6527
H 4.1459 0.3262 3.2744
Cl -0.0224 1.2968 0.9702
H -0.1403 -1.0022 3.2293
O 1.6943 -0.4657 3.1892
H 4.5839 1.3948 1.9088
H 0.1830 -1.1162 -2.5497
C 1.9934 -0.4784 2.0145
H 0.9679 -2.2066 1.4311
C -3.5738 1.2227 -1.5861
H 1.5780 -2.4422 -0.7715
O -3.1234 1.1869 -4.1522
C 0.0750 0.9998 -2.1421
C -0.1696 -0.5824 0.6663
C 0.3198 -0.4343 -1.7081
C -1.3603 -0.9287 1.5804
N -0.5255 -0.9016 -0.6301
H 2.9909 -1.5209 -0.2191
O -2.2976 -0.7053 -2.7788
C 3.7704 0.9499 2.4684
H -1.8368 -1.3085 3.4893
H 0.9325 1.6479 -2.0118
H -1.5184 -0.9023 -0.8169